Conformers (computed, gas phase, atoms numbered as in the SMILES, hydrogens last, ±0.4 kJ/mol):

COC[P@](C)[C@H]1C[C@@H]1C(F)F

| conformer | shape | energy above the lowest (kJ/mol) |
| --- | --- | --- |
| 1 | C1-O2-C3-P4 174°; O2-C3-P4-C5 48°; C3-P4-C6-C7 -159°; C7-C8-C9-F10 89° | 0.00 |
| 2 | C1-O2-C3-P4 172°; O2-C3-P4-C5 49°; C3-P4-C6-C7 -156°; C7-C8-C9-F10 90° | 0.05 |
| 3 | C1-O2-C3-P4 178°; O2-C3-P4-C5 49°; C3-P4-C6-C7 -162°; C7-C8-C9-F10 87° | 0.10 |
| 4 | C1-O2-C3-P4 172°; O2-C3-P4-C5 48°; C3-P4-C6-C7 -157°; C7-C8-C9-F10 -151° | 0.81 |
| 5 | C1-O2-C3-P4 180°; O2-C3-P4-C5 50°; C3-P4-C6-C7 -161°; C7-C8-C9-F10 -32° | 2.46 |

COC[P@](C)[C@@H]1C[C@H]1C(F)F

| conformer | shape | energy above the lowest (kJ/mol) |
| --- | --- | --- |
| 1 | C1-O2-C3-P4 -180°; O2-C3-P4-C5 51°; C3-P4-C6-C7 -97°; C7-C8-C9-F10 -89° | 0.00 |
| 2 | C1-O2-C3-P4 180°; O2-C3-P4-C5 49°; C3-P4-C6-C7 -96°; C7-C8-C9-F10 151° | 0.63 |
| 3 | C1-O2-C3-P4 -78°; O2-C3-P4-C5 -75°; C3-P4-C6-C7 -97°; C7-C8-C9-F10 33° | 6.88 |
| 4 | C1-O2-C3-P4 -178°; O2-C3-P4-C5 -71°; C3-P4-C6-C7 -96°; C7-C8-C9-F10 153° | 7.43 |
| 5 | C1-O2-C3-P4 77°; O2-C3-P4-C5 179°; C3-P4-C6-C7 -97°; C7-C8-C9-F10 32° | 7.43 |

COC[P@](C)[C@@H]1CCCCCO1

| conformer | shape | energy above the lowest (kJ/mol) |
| --- | --- | --- |
| 1 | C1-O2-C3-P4 78°; O2-C3-P4-C5 172°; C3-P4-C6-C7 174° | 0.00 |
| 2 | C1-O2-C3-P4 -180°; O2-C3-P4-C5 168°; C3-P4-C6-C7 173° | 0.01 |
| 3 | C1-O2-C3-P4 179°; O2-C3-P4-C5 -75°; C3-P4-C6-C7 174° | 5.16 |
| 4 | C1-O2-C3-P4 -177°; O2-C3-P4-C5 53°; C3-P4-C6-C7 -73° | 6.12 |
| 5 | C1-O2-C3-P4 -179°; O2-C3-P4-C5 170°; C3-P4-C6-C7 172° | 7.45 |

COC[P@](C)[C@H]1CCO[C@@H]1N(C)C

| conformer | shape | energy above the lowest (kJ/mol) |
| --- | --- | --- |
| 1 | C1-O2-C3-P4 170°; O2-C3-P4-C5 50°; C3-P4-C6-C7 170°; O9-C10-N11-C12 66° | 0.00 |
| 2 | C1-O2-C3-P4 166°; O2-C3-P4-C5 50°; C3-P4-C6-C7 175°; O9-C10-N11-C12 -60° | 3.40 |
| 3 | C1-O2-C3-P4 -170°; O2-C3-P4-C5 -172°; C3-P4-C6-C7 -178°; O9-C10-N11-C12 -51° | 9.47 |
| 4 | C1-O2-C3-P4 -80°; O2-C3-P4-C5 -76°; C3-P4-C6-C7 164°; O9-C10-N11-C12 -54° | 10.18 |
| 5 | C1-O2-C3-P4 178°; O2-C3-P4-C5 56°; C3-P4-C6-C7 180°; O9-C10-N11-C12 168° | 12.31 |

COC[P@](C)[C@@H]1CCO[C@H]1N(C)C

| conformer | shape | energy above the lowest (kJ/mol) |
| --- | --- | --- |
| 1 | C1-O2-C3-P4 -180°; O2-C3-P4-C5 52°; C3-P4-C6-C7 -75°; O9-C10-N11-C12 56° | 0.00 |
| 2 | C1-O2-C3-P4 75°; O2-C3-P4-C5 -179°; C3-P4-C6-C7 -70°; O9-C10-N11-C12 54° | 3.31 |
| 3 | C1-O2-C3-P4 178°; O2-C3-P4-C5 180°; C3-P4-C6-C7 -72°; O9-C10-N11-C12 54° | 4.56 |
| 4 | C1-O2-C3-P4 77°; O2-C3-P4-C5 175°; C3-P4-C6-C7 -169°; O9-C10-N11-C12 63° | 7.04 |

COC[P@](C)[C@H]1CO1

| conformer | shape | energy above the lowest (kJ/mol) |
| --- | --- | --- |
| 1 | C1-O2-C3-P4 75°; O2-C3-P4-C5 -176°; C3-P4-C6-C7 -32° | 0.00 |
| 2 | C1-O2-C3-P4 178°; O2-C3-P4-C5 47°; C3-P4-C6-C7 -150° | 0.15 |
| 3 | C1-O2-C3-P4 110°; O2-C3-P4-C5 51°; C3-P4-C6-C7 -142° | 4.88 |
| 4 | C1-O2-C3-P4 -178°; O2-C3-P4-C5 49°; C3-P4-C6-C7 90° | 6.21 |
| 5 | C1-O2-C3-P4 -177°; O2-C3-P4-C5 -74°; C3-P4-C6-C7 -148° | 7.15 |